**Calculated electron affinities of radicals (isolated molecules, 298.15 K, ±0.5 kcal/mol)**

radical	anion	electron affinity (kcal/mol)
O=C([CH]S)OCS	O=C([CH-]S)OCS	45.5
O=C([CH]S)OC[N+](=O)[O-]	O=C([CH-]S)OC[N+](=O)[O-]	53.3
[O]CCOC(=O)C[N+](=O)[O-]	O=C(C[N+](=O)[O-])OCC[O-]	57.7
O=C(C[S])OCS	O=C(C[S-])OCS	59.1
O=C(CS)OC[S]	O=C(CS)OC[S-]	60.4
O=C(C[S])OC[N+](=O)[O-]	O=C(C[S-])OC[N+](=O)[O-]	64.8